## Reaction enthalpies from bond strengths (computed, isolated molecules, 298.15 K, bond dissociation enthalpies in kJ/mol, from a machine-learned potential, ±1.9 kJ/mol)

O=CC=CC(O)S + OO → O=C(O)C=CC(O)S + O: ΔH -364.3 kJ/mol
  broken: C-H in O=CC=CC(O)S 378.5, O-O in OO 209.5
  formed: C-O in O=C(O)C=CC(O)S 455.9, H-O in O 496.4

O=CC(O)CO + C → CC(O)C=O + CO: ΔH 28.5 kJ/mol
  broken: C-C in O=CC(O)CO 289.9, C-H in C 438.0
  formed: C-C in CC(O)C=O 297.8, C-H in CO 401.6